**Computed isomers (gas phase, 298.15 K)**

C6H5F2NO2 (±0.2 kcal/mol)

isomer	enthalpy above the lowest of these (kcal/mol)
N#C/C=C/C(=O)OCC(F)F	0.0
N#C/C=C\C(=O)OCC(F)F	2.2

C10H21ClNOP (±0.2 kcal/mol)

isomer	enthalpy above the lowest of these (kcal/mol)
CN(C)C[P@@](C)[C@@H]1CCC[C@@H](O)[C@H]1Cl	0.0
CN(C)C[P@@](C)[C@H]1CCC[C@@H](O)[C@@H]1Cl	0.2
CN(C)C[P@@](C)[C@H]1CCC[C@@H](O)[C@H]1Cl	0.5

C14H25N3O2S2 (±0.9 kcal/mol)

isomer	enthalpy above the lowest of these (kcal/mol)
O=S(=O)([C@@H]1CNC[C@@H]2NCNC[C@@H]21)[C@@H]1SC[C@H]2CCC[C@H]21	0.0
CCO[C@@H]1CN[C@H](C[C@@H]2CN[C@@]3(/C=N/O)C[C@H](S)S[C@@H]23)C1	38.1

C9H11N5O (±0.2 kcal/mol)

isomer	enthalpy above the lowest of these (kcal/mol)
C#C[C@H]1C[C@@](/C=N/c2nn[nH]n2)(OC)C1	0.0
C#C[C@H]1C[C@](/C=N/c2nn[nH]n2)(OC)C1	1.4
C#C[C@H]1C[C@@](/C=N\c2nn[nH]n2)(OC)C1	5.2
C#C[C@H]1C[C@](/C=N\c2nn[nH]n2)(OC)C1	5.4

C10H11ClO3 (±0.6 kcal/mol)

isomer	enthalpy above the lowest of these (kcal/mol)
O=C(O)C[C@@H](O)Cc1ccc(Cl)cc1	0.0
CC(=O)OC[C@@H](O)c1ccc(Cl)cc1	10.5
O=C(OCCc1ccccc1)[C@@H](O)Cl	13.0

C8H10O (±0.4 kcal/mol)

isomer	enthalpy above the lowest of these (kcal/mol)
CCc1ccc(O)cc1	0.0
C=Cc1ccc(CC)o1	23.3
C=CCC1C=COC=C1	44.7
C#C[C@@H]1CC[C@@H](C=O)C1	47.9
C=C(/C=C/C=O)C1CC1	49.2
C=C(C)CC(=O)C#CC	54.0
C#CC(=C=O)CC(C)C	59.5
CC#CC(=O)CC1CC1	63.4
C#CC/C(O)=C/C1CC1	73.7
CC#C/C=C\C[C@@H]1CO1	78.4
C#CC1=C[C@@H](CCO)C1	78.6
CC#C[C@@H]1C=C1COC	110.7

C3H7BFNO2 (±0.4 kcal/mol)

isomer	enthalpy above the lowest of these (kcal/mol)
C/N=C(\F)CB(O)O	0.0
N=C(CCF)B(O)O	10.7
OB(O)[N@@]1C[C@@H]1CF	13.9

C9H8ClF (±0.2 kcal/mol)

isomer	enthalpy above the lowest of these (kcal/mol)
FC/C=C/c1cccc(Cl)c1	0.0
FC/C=C\c1cccc(Cl)c1	2.0